Conformers, calculated (isolated molecules, atoms numbered as in the SMILES, hydrogens last, machine-learned potential, ±0.004 eV)

**C1CCC(C[C@H]2OCCC[C@@H]3NCCC[C@@H]23)CC1**

conformer: shape | relative energy (eV)
- 1: C3-C4-C5-C6 56°; C4-C5-C6-O7 53° | 0.000
- 2: C3-C4-C5-C6 -63°; C4-C5-C6-O7 72° | 0.020
- 3: C3-C4-C5-C6 -85°; C4-C5-C6-O7 65°; C5 on C4 axial; C10 on C11 equatorial; C6 on C16 equatorial | 0.022
- 4: C3-C4-C5-C6 -55°; C4-C5-C6-O7 161° | 0.033
- 5: C3-C4-C5-C6 153°; C4-C5-C6-O7 58° | 0.060

**C1CC[C@H](C[C@H]2OCOc3snnc32)COC1**

- 1: C3-C4-C5-C6 57°; C4-C5-C6-O7 59° | 0.000
- 2: C3-C4-C5-C6 179°; C4-C5-C6-O7 176° | 0.025
- 3: C3-C4-C5-C6 67°; C4-C5-C6-O7 60° | 0.030
- 4: C3-C4-C5-C6 155°; C4-C5-C6-O7 162° | 0.048
- 5: C3-C4-C5-C6 61°; C4-C5-C6-O7 -75° | 0.054

**C1CCC(CC[C@]23CCC[C@H]2CCN3)CC1**

- 1: C3-C4-C5-C6 66°; C4-C5-C6-C7 176°; C5-C6-C7-C8 -72°; C5 on C4 equatorial | 0.000
- 2: C3-C4-C5-C6 162°; C4-C5-C6-C7 170°; C5-C6-C7-C8 171°; C5 on C4 equatorial | 0.014
- 3: C3-C4-C5-C6 -68°; C4-C5-C6-C7 164°; C5-C6-C7-C8 58°; C5 on C4 equatorial | 0.035
- 4: C3-C4-C5-C6 59°; C4-C5-C6-C7 72°; C5-C6-C7-C8 168°; C5 on C4 equatorial | 0.064

**C1CCC(CCC2CCCCC2)CC1**

- 1: C3-C4-C5-C6 -179°; C4-C5-C6-C7 55°; C5-C6-C7-C8 57°; C5 on C4 equatorial; C6 on C7 axial | 0.000
- 2: C3-C4-C5-C6 -64°; C4-C5-C6-C7 178°; C5-C6-C7-C8 65°; C5 on C4 equatorial; C6 on C7 axial | 0.011
- 3: C3-C4-C5-C6 -167°; C4-C5-C6-C7 99°; C5-C6-C7-C8 176°; C5 on C4 equatorial; C6 on C7 axial | 0.065
- 4: C3-C4-C5-C6 85°; C4-C5-C6-C7 -63°; C5-C6-C7-C8 178°; C5 on C4 equatorial; C6 on C7 axial | 0.122
- 5: C3-C4-C5-C6 -179°; C4-C5-C6-C7 59°; C5-C6-C7-C8 56° | 0.182